Reaction thermochemistry, calculated (gas phase, 298.15 K, ±0.6 kcal/mol)

reaction,type,ΔH (kcal/mol)
C=CCC(=O)N(C)CCC + C = C=CC + CCCN(C)C(C)=O,exchange of groups with methane,1.5
C=CCC(=O)N(C)CCC + Cl = CCCN(C)C(=O)CCCCl,addition of hydrogen chloride to the C=C bond,-17.4
C=CCC(=O)N(C)CCC + Br = CCCN(C)C(=O)CC(C)Br,addition of hydrogen bromide to the C=C bond,-20.8
C=CCC(=O)N(C)CCC + C = C=C + CCCN(C)C(=O)CC,exchange of groups with methane,4.2